## Calculated vibrations (isolated molecules, harmonic)

### N=C(Cc1ccc(Cl)cc1)OCCl, C9H9Cl2NO

Harmonic vibrations (cm^-1): 20, 26, 43, 75, 127, 149, 161, 250, 286, 345, 359, 363, 415, 456, 512, 546, 643, 643, 687, 742, 811, 837, 844, 866, 872, 953, 954, 970, 984, 1002, 1034, 1038, 1121, 1122, 1124, 1198, 1202, 1232, 1247, 1306, 1312, 1339, 1351, 1423, 1439, 1475, 1516, 1534, 1622, 1650, 1712, 3057, 3102, 3102, 3173, 3181, 3181, 3214, 3215, 3514
Zero-point energy: 434.7 kJ/mol
Entropy at 298.15 K (vibrations below 60 cm^-1 counted as 60): 473.2 J/(mol K)
Rotational constants (GHz): 2.924, 0.178, 0.177

### N=C(Cc1ccc(F)cc1)OCCF, C10H11F2NO

Harmonic vibrations (cm^-1): 23, 23, 56, 66, 90, 142, 185, 266, 270, 302, 369, 413, 420, 424, 491, 510, 546, 566, 646, 663, 732, 786, 833, 843, 856, 868, 886, 901, 943, 954, 963, 979, 1036, 1061, 1096, 1112, 1142, 1154, 1178, 1202, 1232, 1268, 1280, 1314, 1320, 1329, 1339, 1392, 1422, 1443, 1449, 1474, 1479, 1513, 1556, 1644, 1662, 1708, 3056, 3067, 3080, 3100, 3137, 3150, 3182, 3183, 3217, 3218, 3513
Zero-point energy: 518.7 kJ/mol
Entropy at 298.15 K (vibrations below 60 cm^-1 counted as 60): 479.4 J/(mol K)
Rotational constants (GHz): 2.081, 0.249, 0.241

### N=C(Cc1ccc(F)cc1)OCCO, C10H12FNO2

Harmonic vibrations (cm^-1): 21, 29, 52, 65, 91, 153, 217, 237, 302, 311, 379, 384, 420, 424, 482, 513, 544, 565, 646, 655, 678, 732, 779, 822, 832, 848, 861, 878, 922, 952, 959, 968, 979, 1036, 1052, 1100, 1113, 1134, 1148, 1178, 1203, 1233, 1262, 1270, 1316, 1320, 1320, 1339, 1382, 1408, 1439, 1450, 1472, 1488, 1505, 1506, 1556, 1644, 1662, 1704, 2996, 3058, 3065, 3082, 3103, 3135, 3182, 3183, 3218, 3219, 3518, 3620
Zero-point energy: 552.2 kJ/mol
Entropy at 298.15 K (vibrations below 60 cm^-1 counted as 60): 479.2 J/(mol K)
Rotational constants (GHz): 1.793, 0.274, 0.260

### N=C(Cc1ccc(F)cc1)OCCl, C9H9ClFNO

Harmonic vibrations (cm^-1): 22, 26, 51, 76, 137, 149, 183, 297, 302, 373, 376, 421, 424, 509, 540, 546, 646, 652, 728, 792, 817, 833, 854, 872, 874, 950, 954, 966, 979, 1001, 1034, 1036, 1113, 1125, 1178, 1203, 1232, 1247, 1269, 1306, 1320, 1339, 1351, 1424, 1449, 1474, 1515, 1556, 1644, 1661, 1712, 3056, 3101, 3104, 3174, 3182, 3183, 3218, 3218, 3512
Zero-point energy: 438.4 kJ/mol
Entropy at 298.15 K (vibrations below 60 cm^-1 counted as 60): 463.8 J/(mol K)
Rotational constants (GHz): 3.038, 0.219, 0.217

### N=C(Cc1ccc(F)cc1)OCc1ccncc1, C14H13FN2O

Harmonic vibrations (cm^-1): 11, 20, 22, 47, 59, 86, 161, 178, 235, 254, 302, 357, 372, 384, 407, 421, 424, 491, 512, 543, 549, 620, 645, 666, 678, 731, 755, 788, 810, 833, 844, 858, 868, 870, 888, 902, 954, 962, 979, 980, 1002, 1009, 1014, 1020, 1036, 1091, 1108, 1112, 1114, 1178, 1202, 1232, 1237, 1252, 1255, 1268, 1304, 1312, 1320, 1339, 1369, 1388, 1430, 1446, 1449, 1474, 1495, 1532, 1556, 1615, 1644, 1650, 1661, 1711, 3054, 3082, 3099, 3142, 3171, 3174, 3182, 3182, 3191, 3208, 3217, 3218, 3514
Zero-point energy: 644.3 kJ/mol
Entropy at 298.15 K (vibrations below 60 cm^-1 counted as 60): 525.4 J/(mol K)
Rotational constants (GHz): 0.980, 0.168, 0.156

### N=C(Cc1ccc(N)cc1)OCc1ccco1, C13H14N2O2

Harmonic vibrations (cm^-1): 18, 20, 38, 52, 62, 91, 169, 174, 244, 264, 280, 294, 350, 382, 399, 416, 441, 509, 548, 562, 613, 622, 644, 653, 661, 740, 750, 766, 796, 831, 838, 843, 861, 869, 886, 891, 902, 940, 951, 956, 972, 999, 1008, 1034, 1035, 1093, 1110, 1112, 1144, 1187, 1200, 1204, 1234, 1253, 1254, 1306, 1313, 1328, 1341, 1358, 1384, 1422, 1439, 1472, 1472, 1480, 1541, 1563, 1634, 1643, 1658, 1677, 1706, 3052, 3095, 3095, 3158, 3168, 3168, 3183, 3186, 3260, 3277, 3290, 3504, 3569, 3672
Zero-point energy: 661.4 kJ/mol
Entropy at 298.15 K (vibrations below 60 cm^-1 counted as 60): 523.0 J/(mol K)
Rotational constants (GHz): 1.244, 0.185, 0.173